# Conformers, computed (isolated molecules, atoms numbered as in the SMILES, hydrogens last, ±0.4 kJ/mol)

## O=C[C@@H]1CC[C@H](OC(=O)n2nnc(OC(F)(F)F)n2)CC1

conformer	shape	energy above the lowest (kJ/mol)
1	O1-C2-C3-C4 133°; C5-C6-O7-C8 81°; C6-O7-C8-O9 2°; O7-C8-N10-N11 3°; N12-C13-O14-C15 -178°; C2 on C3 axial; O7 on C6 equatorial	0.00
2	O1-C2-C3-C4 132°; C5-C6-O7-C8 157°; C6-O7-C8-O9 -2°; O7-C8-N10-N11 179°; N12-C13-O14-C15 177°; C2 on C3 axial; O7 on C6 equatorial	0.24
3	O1-C2-C3-C4 -5°; C5-C6-O7-C8 157°; C6-O7-C8-O9 -2°; O7-C8-N10-N11 -3°; N12-C13-O14-C15 -2°; C2 on C3 axial; O7 on C6 equatorial	1.39
4	O1-C2-C3-C4 132°; C5-C6-O7-C8 80°; C6-O7-C8-O9 0°; O7-C8-N10-N11 178°; N12-C13-O14-C15 -5°; C2 on C3 axial; O7 on C6 equatorial	1.64
5	O1-C2-C3-C4 6°; C5-C6-O7-C8 80°; C6-O7-C8-O9 0°; O7-C8-N10-N11 0°; N12-C13-O14-C15 -178°	22.21

## O=C[C@H]1CC[C@H](Sc2nnoc2Cl)C[C@H]2CCCC[C@@H]2C1

conformer	shape	energy above the lowest (kJ/mol)
1	O1-C2-C3-C4 0°; C5-C6-S7-C8 -180°; C6-S7-C8-N9 -69°; C14 on C15 equatorial; C21 on C20 equatorial	0.00
2	O1-C2-C3-C4 -1°; C5-C6-S7-C8 -54°; C6-S7-C8-N9 -79°; C14 on C15 equatorial; C21 on C20 equatorial	0.91
3	O1-C2-C3-C4 -131°; C5-C6-S7-C8 171°; C6-S7-C8-N9 104°; C14 on C15 equatorial; C21 on C20 equatorial	3.01
4	O1-C2-C3-C4 110°; C5-C6-S7-C8 68°; C6-S7-C8-N9 -91°; C14 on C15 equatorial; C21 on C20 equatorial	4.34
5	O1-C2-C3-C4 113°; C5-C6-S7-C8 177°; C6-S7-C8-N9 94°; C14 on C15 equatorial; C21 on C20 equatorial	5.95